Isomers (calculated, gas phase, 298.15 K):

C6H12BBrO2 (±0.5 kcal/mol):

isomer: ΔH relative to the lowest isomer listed (kcal/mol)
- OB(O)[C@@H]1CC[C@@H](Br)CC1: 0.0
- C=CCCC[C@H](Br)B(O)O: 19.1
- OB(O)[C@H](Br)CC1CCC1: 22.6

C10H14O (±0.2 kcal/mol):

- C=C/C=C(\CC)C(=O)C(=C)C: 0.0
- C=C/C=C(/CC)C(=O)C(=C)C: 1.0

C11H19NO (±0.2 kcal/mol):

- O[C@H](C1CC1)[C@]12CCC[C@H]1CNC2: 0.0
- O[C@H](C1CC1)[C@@]12CCC[C@@H]1CNC2: 0.0
- O[C@H](C1CC1)[C@@]12CCC[C@H]1CNC2: 14.5
- O[C@H](C1CC1)[C@]12CCC[C@@H]1CNC2: 16.3

C12H13NO4 (±0.7 kcal/mol):

- CC(=O)NC(=O)CCC(=O)Oc1ccccc1: 0.0
- COC(=O)[C@H](NC(=O)c1ccccc1)C(C)=O: 10.9
- O=C(O)CCC(=O)O/N=C/Cc1ccccc1: 41.7
- COC(=O)C(=O)/C=C/[C@H](O)c1ccc(N)cc1: 42.0
- CC(=O)CCO/C=C/c1ccc([N+](=O)[O-])cc1: 104.1

C10H14N2 (±0.2 kcal/mol):

- C/N=C(/CN)Cc1ccccc1: 0.0
- C/N=C(\CN)Cc1ccccc1: 1.3

C7H8O4 (±0.5 kcal/mol):

- C=C[C@H]1C[C@H](C(=O)O)C(=O)O1: 0.0
- C=C[C@H]1C[C@H](C(=O)O)OC1=O: 3.3
- CC(=O)[C@H]1C[C@@H](C=O)OC1=O: 8.3
- CC(=O)[C@H]1C[C@@H](C=O)C(=O)O1: 8.9
- C=C(C)C(=O)CC(=O)C(=O)O: 12.4
- C=CC(=O)CCC(=O)C(=O)O: 13.1
- C=C/C=C(\O)C(=O)OC(C)=O: 15.3
- O=C(O)C(=O)CC(=O)C1CC1: 19.8
- C=CC(=O)CC(=O)C(=O)OC: 27.8
- C=C(C)C(=O)C(=O)C(=O)OC: 32.0
- CC(=O)C(=O)CC(=O)[C@H]1CO1: 44.0
- C#CCOC(=O)OCC(C)=O: 47.8

C13H15N5O3S (±0.9 kcal/mol):

- C=Cc1c(Cc2ncn[nH]2)cc(S(N)(=O)=O)cc1NC(C)=O: 0.0
- N#COC(=O)c1nscc1N(/C=N/C1CCCCC1)C(N)=O: 5.3
- O=C(Cc1nsnc1C(=O)NC1CCCCC1)c1ncno1: 7.5
- CC(=O)Nc1cnnc(O[C@H](CN)Sc2cccc(O)c2)n1: 7.8
- CNc1cnnc(C(=O)OCNC(=O)c2cccs2)c1CN: 9.0
- Nc1c(S(=O)(=O)Nc2ncncn2)cc(CCO)c2c1CC2: 15.2
- Nc1cc(NS(=O)(=O)C2CCC2)nn1C(=O)c1ccccn1: 24.5
- COC(=O)Cc1snc([C@H](CO)/N=N/c2ccccn2)c1N: 25.3
- C=Cc1cnnc2cc(NS(=O)(=O)[C@H]3CCOCN3)ncc12: 46.5
- CN(c1cc(C(=O)OC2(NO)CCC2)ccn1)c1nncs1: 57.3
- Cc1nnc(S(=O)(=O)C2CCCC2)cc1Oc1cncnn1: 63.0
- CCc1ncc(O)cc1C#Cc1nnn(CN)c1S(C)(=O)=O: 63.3

C15H10N2O2S (±0.3 kcal/mol):

- O=C(O)c1ccc2cccnc2c1/C=N/c1cccs1: 0.0
- O=C(O)c1ccc2cccnc2c1/C=N\c1cccs1: 3.1